## Reaction energies (calculated, gas phase, 298.15 K, ±0.6 kcal/mol)

reaction	ΔH (kcal/mol)	Gibbs energy of reaction (kcal/mol)
Nc1nncc(F)n1 + O[N+](=O)[O-] (nitric acid) ⇌ Nc1nnc([N+](=O)[O-])c(F)n1 + O (water)	-19.8	-19.2
Nc1nncc(F)n1 + ClCl (chlorine) ⇌ Nc1nnc(Cl)c(F)n1 + Cl (hydrogen chloride)	-25.8	-25.4